**Calculated isomers (gas phase, 298.15 K, from a machine-learned potential, ±1 kJ/mol)**

**C14H23F2N3O3**

isomer	relative enthalpy (kJ/mol)
NC(=O)N1CO[C@H]2N[C@@H](OCC3CCCC3)C[C@]2(C(F)F)C1	43
NC(=O)N1CO[C@H]2N[C@H](OCC3CCCC3)C[C@]2(C(F)F)C1	37
NC(=O)N1CO[C@H]2N[C@H](OCC3CCCC3)C[C@@]2(C(F)F)C1	4
NC(=O)N1CO[C@H]2N[C@@H](OCC3CCCC3)C[C@@]2(C(F)F)C1	0

**C8H14**

isomer	relative enthalpy (kJ/mol)
C[C@H]1C[C@H]1C1CCC1	5
C[C@H]1C[C@@H]1C1CCC1	0